Computed positions (nm), relaxed molecules. Atoms in the order of the SMILES, hydrogens last

C[C@H]1C[C@H]1/C=C\S

atom  x (nm)   y (nm)   z (nm)
C1    -0.1079  -0.1182  -0.0764
C2    -0.0106  -0.0117  -0.1193
C3    -0.0509  0.1327   -0.1153
C4    0.0506   0.0821   -0.0168
C5    0.0162   0.0701   0.1269
C6    0.0755   -0.0152  0.2111
S7    0.2000   -0.1317  0.1712
H8    -0.1723  -0.1470  -0.1596
H9    -0.0561  -0.2072  -0.0408
H10   -0.1713  -0.0822  0.0045
H11   0.0553   -0.0396  -0.2005
H12   -0.1495  0.1544   -0.0762
H13   -0.0176  0.1985   -0.1941
H14   0.1535   0.1105   -0.0364
H15   -0.0604  0.1350   0.1673
H16   0.0485   -0.0179  0.3157
H17   0.1971   -0.1124  0.0389

Bonds of each atom but hydrogen, with their lengths:
C1: C2 0.1505, H8 0.1091, H9 0.1090, H10 0.1089
C2: C1 0.1505, C3 0.1500, C4 0.1518, H11 0.1082
C3: C2 0.1500, C4 0.1502, H12 0.1083, H13 0.1079
C4: C2 0.1518, C3 0.1502, C5 0.1482, H14 0.1085
C5: C4 0.1482, C6 0.1337, H15 0.1082
C6: C5 0.1337, S7 0.1751, H16 0.1081
S7: C6 0.1751, H17 0.1337

Double bond: C5=C6

C5=C6 Z: C4 and S7 on the same side

C[Si](C)(C)CC(=S)[C@H]1CO1

atom  x (nm)   y (nm)   z (nm)
C1    0.0735   0.1120   -0.1378
Si2   0.0284   0.1057   0.0429
C3    0.1788   0.1367   0.1480
C4    -0.1066  0.2287   0.0813
C5    -0.0408  -0.0669  0.0877
C6    0.0349   -0.1722  0.0176
S7    0.1740   -0.2384  0.0715
C8    -0.0190  -0.2182  -0.1133
C9    -0.1568  -0.2687  -0.1211
O10   -0.1233  -0.1407  -0.1734
H11   -0.0120  0.0890   -0.2012
H12   0.1531   0.0409   -0.1609
H13   0.1099   0.2116   -0.1636
H14   0.2540   0.0594   0.1322
H15   0.2236   0.2332   0.1233
H16   0.1536   0.1375   0.2541
H17   -0.1946  0.2100   0.0199
H18   -0.0730  0.3306   0.0615
H19   -0.1365  0.2232   0.1861
H20   -0.0308  -0.0776  0.1956
H21   -0.1460  -0.0669  0.0585
H22   0.0542   -0.2580  -0.1824
H23   -0.2181  -0.2672  -0.0318
H24   -0.1805  -0.3442  -0.1948

Bonds of each atom but hydrogen, with their lengths:
C1: Si2 0.1863, H11 0.1089, H12 0.1092, H13 0.1091
Si2: C1 0.1863, C3 0.1861, C4 0.1866, C5 0.1913
C3: Si2 0.1861, H14 0.1090, H15 0.1092, H16 0.1091
C4: Si2 0.1866, H17 0.1089, H18 0.1091, H19 0.1091
C5: Si2 0.1913, C6 0.1474, H20 0.1089, H21 0.1092
C6: C5 0.1474, S7 0.1632, C8 0.1488
S7: C6 0.1632
C8: C6 0.1488, C9 0.1470, O10 0.1432, H22 0.1082
C9: C8 0.1470, O10 0.1423, H23 0.1083, H24 0.1081
O10: C8 0.1432, C9 0.1423

Double bond: C6=S7